**Bond lengths and angles of NS(=O)(=O)c1ccnnc1 (calculated, isolated molecules, atoms numbered as in the SMILES, hydrogens last)**

bond: length (Å)
N1-S2: 1.634
S2=O3: 1.425
S2=O4: 1.425
S2-C5: 1.766
C5:C6: 1.374
C6:C7: 1.395
C7:N8: 1.329
N8:N9: 1.335
N9:C10: 1.328
C10:C5: 1.395

angle: value (degrees)
N1-S2-O3: 108.1
N1-S2-O4: 107.3
N1-S2-C5: 103.1
O3-S2-O4: 123.0
O3-S2-C5: 106.6
O4-S2-C5: 107.0
S2-C5-C6: 121.1
S2-C5-C10: 120.8
C6-C5-C10: 118.1
C5-C6-C7: 116.1
C6-C7-N8: 123.9
C7-N8-N9: 119.6
N8-N9-C10: 119.5
N9-C10-C5: 122.9